**Electron affinities of radicals (calculated, gas phase, 298.15 K, ±0.5 kcal/mol)**

| radical | anion | electron affinity (kcal/mol) |
| --- | --- | --- |
| C=CCC(CCC)=N[O] | C=CCC(CCC)=N[O-] | 37.5 |